Calculated conformers (gas phase, atoms numbered as in the SMILES, hydrogens last, ±0.4 kJ/mol):

**O=C(CS(=O)(=O)Nc1cn[nH]c1)N[C@H]1CCc2ccoc21**

conformer	shape	energy above the lowest (kJ/mol)
1	O1-C2-C3-S4 119°; C2-C3-S4-O5 -165°; C3-S4-N7-C8 -66°; S4-N7-C8-C9 98°; O1-C2-N13-C14 -18°; hydrogen bond N13-H···O6 2.10 Å	0.0
2	O1-C2-C3-S4 -73°; C2-C3-S4-O5 -48°; C3-S4-N7-C8 62°; S4-N7-C8-C9 78°; O1-C2-N13-C14 10°	4.6
3	O1-C2-C3-S4 -72°; C2-C3-S4-O5 -48°; C3-S4-N7-C8 61°; S4-N7-C8-C9 75°; O1-C2-N13-C14 7°	6.7
4	O1-C2-C3-S4 64°; C2-C3-S4-O5 49°; C3-S4-N7-C8 -63°; S4-N7-C8-C9 106°; O1-C2-N13-C14 -5°	7.1
5	O1-C2-C3-S4 142°; C2-C3-S4-O5 63°; C3-S4-N7-C8 -61°; S4-N7-C8-C9 117°; O1-C2-N13-C14 -3°; hydrogen bond N13-H···O5 2.07 Å	19.4

**O=C(CS(=O)(=O)Nc1cncs1)c1ncnc2[nH]nnc12**

conformer	shape	energy above the lowest (kJ/mol)
1	O1-C2-C3-S4 -82°; C2-C3-S4-O5 -45°; C3-S4-N7-C8 63°; S4-N7-C8-C9 -105°; O1-C2-C13-N14 -158°	0.0
2	O1-C2-C3-S4 80°; C2-C3-S4-O5 179°; C3-S4-N7-C8 -65°; S4-N7-C8-C9 -75°; O1-C2-C13-N14 164°	1.6
3	O1-C2-C3-S4 -78°; C2-C3-S4-O5 -46°; C3-S4-N7-C8 64°; S4-N7-C8-C9 74°; O1-C2-C13-N14 -167°	1.7
4	O1-C2-C3-S4 -103°; C2-C3-S4-O5 -71°; C3-S4-N7-C8 -77°; S4-N7-C8-C9 -45°; O1-C2-C13-N14 -160°	5.0

**O=C(CS(=O)(=O)c1cncnc1Br)Nc1noc2c1CCNCC2**

conformer	shape	energy above the lowest (kJ/mol)
1	O1-C2-C3-S4 122°; C2-C3-S4-O5 -165°; C3-S4-C7-C8 110°; O1-C2-N14-C15 -12°; C2-N14-C15-N16 -126°; hydrogen bond N14-H···O6 2.07 Å	0.0
2	O1-C2-C3-S4 121°; C2-C3-S4-O5 64°; C3-S4-C7-C8 110°; O1-C2-N14-C15 -13°; C2-N14-C15-N16 -122°; hydrogen bond N14-H···O5 2.08 Å	5.2
3	O1-C2-C3-S4 63°; C2-C3-S4-O5 152°; C3-S4-C7-C8 -115°; O1-C2-N14-C15 6°; C2-N14-C15-N16 133°	8.9
4	O1-C2-C3-S4 -3°; C2-C3-S4-O5 167°; C3-S4-C7-C8 -116°; O1-C2-N14-C15 -179°; C2-N14-C15-N16 -15°	16.4

**O=C(CS(=O)(=O)c1nnno1)n1nc2c(n1)[C@H](Cl)CC[C@H](O)C2**

conformer	shape	energy above the lowest (kJ/mol)
1	O1-C2-C3-S4 -111°; C2-C3-S4-O5 143°; C3-S4-C7-N8 -45°; O1-C2-N12-N13 179°; C20-C21-O22-H32 56°	0.0
2	O1-C2-C3-S4 -112°; C2-C3-S4-O5 146°; C3-S4-C7-N8 -46°; O1-C2-N12-N13 4°; C20-C21-O22-H32 -180°	1.2
3	O1-C2-C3-S4 81°; C2-C3-S4-O5 -173°; C3-S4-C7-N8 122°; O1-C2-N12-N13 -5°; C20-C21-O22-H32 178°	5.6
4	O1-C2-C3-S4 21°; C2-C3-S4-O5 52°; C3-S4-C7-N8 -39°; O1-C2-N12-N13 1°; C20-C21-O22-H32 176°	12.1
5	O1-C2-C3-S4 -17°; C2-C3-S4-O5 171°; C3-S4-C7-N8 38°; O1-C2-N12-N13 0°; C20-C21-O22-H32 178°	12.2